# Calculated bond lengths and angles (isolated molecules, atoms numbered as in the SMILES, hydrogens last)

## c1[nH]nc2c1CCCCC2

bond    length (Å)
C1:N2   1.352
N2:N3   1.345
N3:C4   1.331
C4:C5   1.416
C5-C6   1.494
C6-C7   1.529
C7-C8   1.528
C8-C9   1.528
C9-C10  1.529
C5:C1   1.376
C10-C4  1.491

angle      value (degrees)
N2-C1-C5   106.7
C1-N2-N3   112.9
N2-N3-C4   104.5
N3-C4-C5   111.6
N3-C4-C10  120.9
C5-C4-C10  127.5
C4-C5-C6   127.3
C4-C5-C1   104.3
C6-C5-C1   128.4
C5-C6-C7   113.6
C6-C7-C8   114.9
C7-C8-C9   116.6
C8-C9-C10  115.1
C9-C10-C4  113.5

## C=C[C@@]1(NC(C)=O)CCC[C@@H]2CCC[C@H]21

bond     length (Å)
C1=C2    1.333
C2-C3    1.510
C3-N4    1.466
N4-C5    1.360
C5-C6    1.513
C5=O7    1.220
C3-C8    1.544
C8-C9    1.530
C9-C10   1.529
C10-C11  1.518
C11-C12  1.527
C12-C13  1.548
C13-C14  1.549
C14-C15  1.524
C15-C3   1.538
C15-C11  1.527

angle       value (degrees)
C1-C2-C3    126.6
C2-C3-N4    107.6
C2-C3-C8    109.7
C2-C3-C15   111.2
N4-C3-C8    109.9
N4-C3-C15   110.8
C8-C3-C15   107.6
C3-N4-C5    125.9
N4-C5-C6    114.5
N4-C5-O7    124.1
C6-C5-O7    121.4
C3-C8-C9    113.7
C8-C9-C10   112.2
C9-C10-C11  110.0